# Conformers (calculated, isolated molecules, atoms numbered as in the SMILES, hydrogens last, machine-learned potential, ±0.1 kcal/mol)

## CO[C@@H]1CCC[C@H](C#C[C@@H]2CCCCS2)N1

| conformer | shape | ΔE (kcal/mol) |
| --- | --- | --- |
| 1 | C1-O2-C3-C4 56°; O2 on C3 equatorial; C8 on C7 equatorial; C9 on C10 equatorial | 0.00 |
| 2 | C1-O2-C3-C4 -172°; O2 on C3 equatorial; C8 on C7 equatorial; C9 on C10 equatorial | 0.22 |
| 3 | C1-O2-C3-C4 -77°; O2 on C3 equatorial; C8 on C7 equatorial; C9 on C10 equatorial | 0.67 |
| 4 | C1-O2-C3-C4 -180° | 4.22 |
| 5 | C1-O2-C3-C4 55° | 5.00 |

## CO[C@@H]1CCC[C@@H](C#C[C@@H]2CCS[C@@H]2F)C1

| conformer | shape | ΔE (kcal/mol) |
| --- | --- | --- |
| 1 | C1-O2-C3-C4 -74°; O2 on C3 equatorial; C8 on C7 axial | 0.00 |
| 2 | C1-O2-C3-C4 -70°; O2 on C3 axial; C8 on C7 equatorial | 0.37 |
| 3 | C1-O2-C3-C4 -169°; O2 on C3 axial; C8 on C7 equatorial | 0.37 |
| 4 | C1-O2-C3-C4 -169°; O2 on C3 axial; C8 on C7 equatorial | 0.43 |
| 5 | C1-O2-C3-C4 -70°; O2 on C3 axial; C8 on C7 equatorial | 0.50 |

## CO[C@@H]1CCC[C@@H](C#C[C@H]2CCS[C@@H]2F)C1

| conformer | shape | ΔE (kcal/mol) |
| --- | --- | --- |
| 1 | C1-O2-C3-C4 -164°; O2 on C3 equatorial; C8 on C7 axial | 0.00 |
| 2 | C1-O2-C3-C4 64°; O2 on C3 equatorial; C8 on C7 axial | 2.21 |
| 3 | C1-O2-C3-C4 -159° | 2.75 |
| 4 | C1-O2-C3-C4 -65° | 2.97 |
| 5 | C1-O2-C3-C4 -172° | 3.63 |

## CO[C@@H]1CCC[C@@H](C(C)(C)C)CC[C@@H]1NN

| conformer | shape | ΔE (kcal/mol) |
| --- | --- | --- |
| 1 | C1-O2-C3-C4 -74°; C6-C7-C8-C9 59°; C13-C14-N15-N16 -178°; C14-N15-N16-H43 -154° | 0.00 |
| 2 | C1-O2-C3-C4 -75°; C6-C7-C8-C9 -63°; C13-C14-N15-N16 180°; C14-N15-N16-H43 38° | 1.36 |
| 3 | C1-O2-C3-C4 -66°; C6-C7-C8-C9 -47°; C13-C14-N15-N16 59°; C14-N15-N16-H43 -94° | 1.98 |
| 4 | C1-O2-C3-C4 -68°; C6-C7-C8-C9 -50°; C13-C14-N15-N16 179°; C14-N15-N16-H43 -154° | 2.38 |
| 5 | C1-O2-C3-C4 -78°; C6-C7-C8-C9 -63°; C13-C14-N15-N16 77°; C14-N15-N16-H43 -158° | 4.15 |

## CO[C@@H]1CCC[C@H](C(C)(C)C)CC[C@@H]1NN

| conformer | shape | ΔE (kcal/mol) |
| --- | --- | --- |
| 1 | C1-O2-C3-C4 -67°; C6-C7-C8-C9 55°; C13-C14-N15-N16 -62°; C14-N15-N16-H43 -27°; hydrogen bond N16-H···O2 2.10 Å | 0.00 |
| 2 | C1-O2-C3-C4 -81°; C6-C7-C8-C9 166°; C13-C14-N15-N16 64°; C14-N15-N16-H43 -158° | 0.27 |
| 3 | C1-O2-C3-C4 -175°; C6-C7-C8-C9 -55°; C13-C14-N15-N16 56°; C14-N15-N16-H43 151° | 1.17 |
| 4 | C1-O2-C3-C4 -136°; C6-C7-C8-C9 -63°; C13-C14-N15-N16 166°; C14-N15-N16-H43 159° | 1.28 |
| 5 | C1-O2-C3-C4 -152°; C6-C7-C8-C9 170°; C13-C14-N15-N16 73°; C14-N15-N16-H43 -88° | 1.31 |

## CO[C@@H]1CCC[C@H](C(C)(C)C)CC[C@H]1NN

| conformer | shape | ΔE (kcal/mol) |
| --- | --- | --- |
| 1 | C1-O2-C3-C4 -82°; C6-C7-C8-C9 -74°; C13-C14-N15-N16 -72°; C14-N15-N16-H43 -31° | 0.00 |
| 2 | C1-O2-C3-C4 -74°; C6-C7-C8-C9 178°; C13-C14-N15-N16 74°; C14-N15-N16-H43 90° | 0.10 |
| 3 | C1-O2-C3-C4 -74°; C6-C7-C8-C9 -74°; C13-C14-N15-N16 67°; C14-N15-N16-H43 -149° | 1.07 |
| 4 | C1-O2-C3-C4 -82°; C6-C7-C8-C9 48°; C13-C14-N15-N16 -164°; C14-N15-N16-H43 92°; hydrogen bond N16-H···O2 2.10 Å | 2.35 |
| 5 | C1-O2-C3-C4 55°; C6-C7-C8-C9 -72°; C13-C14-N15-N16 68°; C14-N15-N16-H43 -152° | 2.93 |